**Conformers (computed, isolated molecules, atoms numbered as in the SMILES, hydrogens last, ±0.4 kJ/mol)**

NS(=O)(=O)[C@H]1CC[C@@H](CCC2CCCC2)[C@H](S(N)(=O)=O)C1:

conformer: shape, relative energy (kJ/mol)
- 1: H22-N1-S2-O3 126°; N1-S2-C5-C6 -63°; C7-C8-C9-C10 -168°; C8-C9-C10-C11 176°; C9-C10-C11-C12 64°; S2 on C5 equatorial; C9 on C8 axial; S17 on C16 axial, 0.0
- 2: H22-N1-S2-O3 -2°; N1-S2-C5-C6 59°; C7-C8-C9-C10 -73°; C8-C9-C10-C11 -180°; C9-C10-C11-C12 -179°, 11.7
- 3: H22-N1-S2-O3 7°; N1-S2-C5-C6 178°; C7-C8-C9-C10 -60°; C8-C9-C10-C11 -175°; C9-C10-C11-C12 -179°, 13.0
- 4: H22-N1-S2-O3 126°; N1-S2-C5-C6 -62°; C7-C8-C9-C10 72°; C8-C9-C10-C11 -178°; C9-C10-C11-C12 178°; S2 on C5 equatorial; C9 on C8 axial; S17 on C16 axial, 13.6
- 5: H22-N1-S2-O3 125°; N1-S2-C5-C6 -59°; C7-C8-C9-C10 -166°; C8-C9-C10-C11 -177°; C9-C10-C11-C12 -179°, 14.2

NS(=O)(=O)[C@H]1CC[C@@H](CCC2CCCC2)[C@@H](S(N)(=O)=O)C1:

- 1: H22-N1-S2-O3 4°; N1-S2-C5-C6 -63°; C7-C8-C9-C10 -56°; C8-C9-C10-C11 -56°; C9-C10-C11-C12 -175°; S2 on C5 equatorial; C9 on C8 axial; S17 on C16 equatorial, 0.0
- 2: H22-N1-S2-O3 4°; N1-S2-C5-C6 61°; C7-C8-C9-C10 -55°; C8-C9-C10-C11 -172°; C9-C10-C11-C12 -178°; S2 on C5 equatorial; C9 on C8 axial; S17 on C16 equatorial, 3.7
- 3: H22-N1-S2-O3 -2°; N1-S2-C5-C6 175°; C7-C8-C9-C10 -55°; C8-C9-C10-C11 -171°; C9-C10-C11-C12 -179°; S2 on C5 equatorial; C9 on C8 axial; S17 on C16 equatorial, 6.6
- 4: H22-N1-S2-O3 3°; N1-S2-C5-C6 -62°; C7-C8-C9-C10 -53°; C8-C9-C10-C11 -170°; C9-C10-C11-C12 -63°; S2 on C5 equatorial; C9 on C8 axial; S17 on C16 equatorial, 6.7
- 5: H22-N1-S2-O3 -3°; N1-S2-C5-C6 -63°; C7-C8-C9-C10 -147°; C8-C9-C10-C11 54°; C9-C10-C11-C12 172°; S2 on C5 equatorial; C9 on C8 axial; S17 on C16 equatorial, 7.8